## Computed heats of reaction (isolated molecules, 298.15 K, machine-learned potential, ±3 kJ/mol)

reaction	type	heat of reaction (kJ/mol)
FC(F)(F)Oc1ccc2nnccc2c1 + chlorine, ClCl -> FC(F)(F)Oc1cc2ccnnc2cc1Cl + hydrogen chloride, Cl	chlorination of the aromatic ring	-107
CS(=O)(=O)CC(=O)OC[N+](=O)[O-] + chlorine, ClCl -> O=C(CS(=O)(=O)CCl)OC[N+](=O)[O-] + hydrogen chloride, Cl	chlorination of a saturated carbon	-95
C#CCNC(=O)C(S)CN + chlorine, ClCl -> C#CCNC(=O)C(S)(Cl)CN + hydrogen chloride, Cl	chlorination of a saturated carbon	-112
O=[N+]([O-])c1ccnc(CO)c1 + nitric acid, O[N+](=O)[O-] -> O=[N+]([O-])c1cnc(CO)cc1[N+](=O)[O-] + water, O	nitration of the aromatic ring with nitric acid	-72